**Isomers of C14H19N7O2, computed (isolated molecules, 298.15 K, machine-learned potential, ±0.3 kcal/mol)**

| isomer | enthalpy above the lowest of these (kcal/mol) |
| --- | --- |
| Cc1nnc(C(=O)Nc2cnnn2CO[C@@H]2C[C@@H]3CCC[C@H]32)[nH]1 | 19.4 |
| Cc1nnc(C(=O)Nc2cnnn2CO[C@@H]2C[C@@H]3CCC[C@@H]32)[nH]1 | 0.3 |
| Cc1nnc(C(=O)Nc2cnnn2CO[C@@H]2C[C@H]3CCC[C@H]32)[nH]1 | 0.0 |